Conformers of CN(COc1ccccc1)C(=O)CCl (calculated, gas phase, atoms numbered as in the SMILES, hydrogens last, ±0.004 eV):

| conformer | shape | relative energy (eV) |
| --- | --- | --- |
| 1 | C1-N2-C3-O4 59°; N2-C3-O4-C5 70°; C3-O4-C5-C6 -171°; C1-N2-C11-O12 178°; N2-C11-C13-Cl14 70° | 0.000 |
| 2 | C1-N2-C3-O4 56°; N2-C3-O4-C5 71°; C3-O4-C5-C6 8°; C1-N2-C11-O12 180°; N2-C11-C13-Cl14 74° | 0.004 |
| 3 | C1-N2-C3-O4 -69°; N2-C3-O4-C5 -74°; C3-O4-C5-C6 93°; C1-N2-C11-O12 -1°; N2-C11-C13-Cl14 65° | 0.008 |
| 4 | C1-N2-C3-O4 -78°; N2-C3-O4-C5 179°; C3-O4-C5-C6 2°; C1-N2-C11-O12 -7°; N2-C11-C13-Cl14 70° | 0.034 |
| 5 | C1-N2-C3-O4 -83°; N2-C3-O4-C5 179°; C3-O4-C5-C6 178°; C1-N2-C11-O12 -7°; N2-C11-C13-Cl14 72° | 0.037 |